Computed conformers (isolated molecules, atoms numbered as in the SMILES, hydrogens last, from a machine-learned potential, ±0.004 eV):

O=C(Nc1ccccc1CCO)/C(=N/O)c1nnc[nH]1:

conformer: shape | relative energy (eV)
1: O1-C2-N3-C4 3°; C2-N3-C4-C5 -5°; C8-C9-C10-C11 100°; C9-C10-C11-O12 -178°; C10-C11-O12-H30 -173°; hydrogen bond N3-H···N14 2.10 Å; hydrogen bond O15-H···N17 1.72 Å; hydrogen bond N20-H···O1 2.02 Å | 0.000
2: O1-C2-N3-C4 0°; C2-N3-C4-C5 11°; C8-C9-C10-C11 97°; C9-C10-C11-O12 -66°; C10-C11-O12-H30 175°; hydrogen bond N3-H···N14 2.10 Å; hydrogen bond O15-H···N17 1.72 Å; hydrogen bond N20-H···O1 2.01 Å | 0.010
3: O1-C2-N3-C4 1°; C2-N3-C4-C5 -15°; C8-C9-C10-C11 99°; C9-C10-C11-O12 177°; C10-C11-O12-H30 67°; hydrogen bond N3-H···N14 2.10 Å; hydrogen bond O15-H···N17 1.72 Å; hydrogen bond N20-H···O1 2.01 Å | 0.023
4: O1-C2-N3-C4 -1°; C2-N3-C4-C5 1°; C8-C9-C10-C11 -12°; C9-C10-C11-O12 -67°; C10-C11-O12-H30 55°; hydrogen bond N3-H···N14 2.10 Å; hydrogen bond O15-H···N17 1.71 Å; hydrogen bond N20-H···O1 2.02 Å | 0.031
5: O1-C2-N3-C4 1°; C2-N3-C4-C5 5°; C8-C9-C10-C11 98°; C9-C10-C11-O12 176°; C10-C11-O12-H30 -78°; hydrogen bond N3-H···N17 1.82 Å; hydrogen bond O12-H···N18 2.24 Å; hydrogen bond N20-H···O15 2.00 Å | 0.205

CC(C)(C/N=C\[C@@H]1CCc2nncnc2C1)c1ccnnc1:

1: C1-C2-C4-N5 173°; C2-C4-N5-C6 108°; N5-C6-C7-C8 -144°; C1-C2-C17-C18 23° | 0.000
2: C1-C2-C4-N5 174°; C2-C4-N5-C6 115°; N5-C6-C7-C8 -119°; C1-C2-C17-C18 -133° | 0.084
3: C1-C2-C4-N5 60°; C2-C4-N5-C6 -174°; N5-C6-C7-C8 -129°; C1-C2-C17-C18 4° | 0.109
4: C1-C2-C4-N5 175°; C2-C4-N5-C6 -178°; N5-C6-C7-C8 -139°; C1-C2-C17-C18 -167° | 0.111
5: C1-C2-C4-N5 60°; C2-C4-N5-C6 -176°; N5-C6-C7-C8 -113°; C1-C2-C17-C18 -126° | 0.112

Nc1ccc(C2COOC2)cc1:

1: H13-N1-C2-C3 -27°; C4-C5-C6-C7 128° | 0.000
2: H13-N1-C2-C3 -156°; C4-C5-C6-C7 -26° | 0.106

CC[C@@H]1C[C@@H](CC[C@H]2CCCCS2)[C@H]1C#N:

1: C1-C2-C3-C4 173°; C4-C5-C6-C7 173°; C5-C6-C7-C8 -178°; C6-C7-C8-C9 69°; C7 on C8 equatorial | 0.000
2: C1-C2-C3-C4 -75°; C4-C5-C6-C7 -79°; C5-C6-C7-C8 66°; C6-C7-C8-C9 65°; C7 on C8 equatorial | 0.057
3: C1-C2-C3-C4 -69°; C4-C5-C6-C7 34°; C5-C6-C7-C8 86°; C6-C7-C8-C9 72°; C7 on C8 equatorial | 0.105
4: C1-C2-C3-C4 173°; C4-C5-C6-C7 -66°; C5-C6-C7-C8 -64°; C6-C7-C8-C9 96°; C7 on C8 equatorial | 0.112
5: C1-C2-C3-C4 -75°; C4-C5-C6-C7 -69°; C5-C6-C7-C8 -99°; C6-C7-C8-C9 59°; C7 on C8 equatorial | 0.118

CC[C@@H]1C[C@H](CC[C@@H]2CCCCS2)[C@@H]1C#N:

1: C1-C2-C3-C4 173°; C4-C5-C6-C7 80°; C5-C6-C7-C8 -65°; C6-C7-C8-C9 -66°; C7 on C8 equatorial | 0.000
2: C1-C2-C3-C4 -67°; C4-C5-C6-C7 66°; C5-C6-C7-C8 176°; C6-C7-C8-C9 59°; C7 on C8 equatorial | 0.000
3: C1-C2-C3-C4 174°; C4-C5-C6-C7 61°; C5-C6-C7-C8 58°; C6-C7-C8-C9 -179°; C7 on C8 axial | 0.005
4: C1-C2-C3-C4 173°; C4-C5-C6-C7 -170°; C5-C6-C7-C8 -58°; C6-C7-C8-C9 -54°; C7 on C8 axial | 0.022
5: C1-C2-C3-C4 -67°; C4-C5-C6-C7 70°; C5-C6-C7-C8 -173°; C6-C7-C8-C9 -163°; C7 on C8 axial | 0.033

C=Cc1coc(S)n1:

1: C1-C2-C3-C4 -180°; O5-C6-S7-H13 179° | 0.000
2: C1-C2-C3-C4 180°; O5-C6-S7-H13 2° | 0.018
3: C1-C2-C3-C4 1°; O5-C6-S7-H13 -180° | 0.083
4: C1-C2-C3-C4 1°; O5-C6-S7-H13 0° | 0.102